## Conformers, calculated (isolated molecules, atoms numbered as in the SMILES, hydrogens last, ±0.4 kJ/mol)

### C=Cc1ccc2c(C(F)(F)F)c[nH]c2c1

{"conformer": "1", "shape": "C1-C2-C3-C4 2°; C6-C7-C8-F9 -60°", "energy_above_the_lowest_kj_per_mol": 0.0}
{"conformer": "2", "shape": "C1-C2-C3-C4 163°; C6-C7-C8-F9 179°", "energy_above_the_lowest_kj_per_mol": 1.5}

### CN(C)CNS(=O)(=O)CC#N

{"conformer": "1", "shape": "C1-N2-C4-N5 164°; N2-C4-N5-S6 -74°; C4-N5-S6-O7 -40°; N5-S6-C9-C10 56°", "energy_above_the_lowest_kj_per_mol": 0.0}
{"conformer": "2", "shape": "C1-N2-C4-N5 65°; N2-C4-N5-S6 -157°; C4-N5-S6-O7 -144°; N5-S6-C9-C10 -59°", "energy_above_the_lowest_kj_per_mol": 11.3}
{"conformer": "3", "shape": "C1-N2-C4-N5 73°; N2-C4-N5-S6 -168°; C4-N5-S6-O7 -146°; N5-S6-C9-C10 -55°", "energy_above_the_lowest_kj_per_mol": 11.7}
{"conformer": "4", "shape": "C1-N2-C4-N5 -166°; N2-C4-N5-S6 -138°; C4-N5-S6-O7 177°; N5-S6-C9-C10 -51°", "energy_above_the_lowest_kj_per_mol": 12.8}